# Calculated conformers of C[S@](=O)C[C@@H](F)c1ccc(Cl)cc1 (isolated molecules, atoms numbered as in the SMILES, hydrogens last, ±0.4 kJ/mol)

conformer	shape	relative energy (kJ/mol)
1	C1-S2-C4-C5 173°; S2-C4-C5-F6 68°; C4-C5-C7-C8 -92°	0.0
2	C1-S2-C4-C5 89°; S2-C4-C5-F6 166°; C4-C5-C7-C8 -73°	2.6
3	C1-S2-C4-C5 -85°; S2-C4-C5-F6 69°; C4-C5-C7-C8 -98°	5.0